Geometry and vibrations of N[C@H](Cc1cccs1)OC(F)(F)F, C7H8F3NOS (computed, isolated molecules, Å, at the energy minimum):

21
N[C@H](Cc1cccs1)OC(F)(F)F
N -1.351 0.242 1.305
C -0.430 -0.809 1.096
C 0.979 -0.285 0.864
C 1.073 0.710 -0.252
C 1.158 2.072 -0.136
C 1.232 2.736 -1.391
C 1.203 1.861 -2.439
S 1.076 0.240 -1.907
O -0.733 -1.630 -0.096
C -1.489 -2.700 0.123
F -2.656 -2.403 0.726
F -1.763 -3.281 -1.032
F -0.891 -3.607 0.911
H -2.291 -0.095 1.446
H -1.335 0.904 0.541
H -0.442 -1.482 1.951
H 1.300 0.202 1.784
H 1.634 -1.136 0.685
H 1.177 2.573 0.820
H 1.308 3.805 -1.509
H 1.242 2.082 -3.492

Harmonic vibrations (cm^-1): 25, 32, 51, 89, 105, 188, 224, 263, 346, 368, 396, 448, 486, 508, 527, 574, 591, 636, 650, 679, 714, 738, 763, 812, 830, 858, 871, 916, 933, 958, 996, 1063, 1097, 1136, 1162, 1180, 1221, 1250, 1264, 1298, 1332, 1380, 1399, 1412, 1443, 1476, 1481, 1575, 1668, 3069, 3109, 3123, 3207, 3226, 3255, 3528, 3628
Zero-point energy: 398.1 kJ/mol
Entropy at 298.15 K (vibrations below 60 cm^-1 counted as 60): 462.2 J/(mol K)
Rotational constants (GHz): 1.490, 0.391, 0.353